Geometry, calculated (isolated molecules, Å, at the energy minimum):

37
C12H20ClN2OP
H -2.3789 -2.9921 1.1169
C -1.6279 -0.0468 1.3590
C 0.8747 1.3464 -0.8917
H -1.0671 1.6744 -3.5449
C -1.8270 -0.3113 2.8474
H 4.1018 2.8696 -3.4133
H 0.0769 -1.2748 1.1023
H 2.4641 -0.8379 -3.3405
C 0.7775 1.4841 -2.3133
H 3.3042 0.0441 -2.0511
C -0.8498 1.2242 1.0423
C -0.5674 1.5673 -2.5980
N -1.2659 1.4955 -1.4265
C -0.3966 1.3526 -0.3730
C 3.1776 2.8235 -2.8371
H -1.9865 -2.2528 3.8424
H -1.4432 2.0875 1.3517
H 2.6917 3.7963 -2.8916
C -0.9878 -1.3352 0.8663
Cl -3.2918 0.0883 0.6083
P 2.0715 1.5478 -3.5682
C -2.2824 -1.7688 2.9147
H -1.0923 -1.4725 -0.2076
H -0.2635 -3.8939 1.2864
H -2.2654 1.4620 -1.3380
H -3.3657 -1.8298 2.8358
H 0.4479 -3.3493 3.6229
C -1.6262 -2.4630 1.7021
H 3.4197 2.6066 -1.7961
H 0.0461 1.2076 1.6663
N -0.6956 -3.5092 2.1214
O 0.4092 -2.8690 2.7937
H 1.7780 1.2591 -0.3093
C 3.0444 0.0543 -3.1104
H -0.8486 -0.2052 3.3220
H 3.9608 0.0277 -3.6999
H -2.5166 0.3928 3.3084
SMILES: CP(C)c1c[nH]c(C[C@]2(Cl)CC[C@H](NO)C2)c1

22
C7H8BF3O3
H 3.3966 -0.0325 4.6870
H -1.0256 0.7411 -0.2121
C 0.6588 -0.3108 0.4726
H -2.1459 0.3157 -2.4190
B 1.8534 0.9337 3.9743
F -2.3480 -1.5157 -5.6852
C -0.3050 -0.0403 -0.4296
C 0.7933 0.3948 1.7268
F -2.3420 0.5125 -4.9573
C -1.3911 -0.4425 -2.5680
C 1.7492 0.1413 2.6426
O 2.8055 0.6806 4.9257
O 0.9599 1.9320 4.2220
H 2.4580 -0.6517 2.4141
O -1.4531 -1.1399 -3.7618
H 0.0714 1.1799 1.9293
H 1.1190 2.3473 5.0717
C -2.4374 -0.7702 -4.6041
C -0.4314 -0.7345 -1.6897
H 0.2804 -1.5135 -1.9317
H 1.3813 -1.0921 0.2595
F -3.6473 -0.9352 -4.0672
SMILES: OB(O)/C=C/C=C/C=C/OC(F)(F)F

22
C7H8BF3O3
B 2.4000 -1.8269 2.8080
C -0.2597 1.1180 -0.2924
O 3.2839 -1.9741 3.8427
C -2.9488 1.6628 -3.4445
F -3.1553 2.9440 -3.6679
O 1.9133 -2.9582 2.2250
H -0.6668 -0.9758 -0.8231
H 1.0038 1.8288 1.2135
C 1.9327 -0.4439 2.2754
O -2.0774 1.5546 -2.4234
C 0.6068 0.9442 0.7294
H -2.2045 -0.5270 -2.6265
C 1.0650 -0.3260 1.2505
H 3.5875 -1.1413 4.2024
C -1.7394 0.2617 -2.0564
C -0.8838 0.0563 -1.0526
F -4.1177 1.0812 -3.1727
F -2.4867 1.1016 -4.5627
H 2.3004 0.4757 2.7252
H -0.5171 2.1286 -0.5790
H 2.2717 -3.7483 2.6341
H 0.6920 -1.2358 0.7950
SMILES: OB(O)/C=C/C=C\C=C/OC(F)(F)F